Electron affinities of radicals, computed (isolated molecules, 298.15 K, ±0.5 kcal/mol)

radical: anion, electron affinity (kcal/mol)
- C1[N]C2CSC2O1: C1[N-]C2CSC2O1, 36.3
- C1[N]C2CSNC2CO1: C1[N-]C2CSNC2CO1, 38.6
- C1NC2CS[N]C2CO1: C1NC2CS[N-]C2CO1, 19.6